# Computed electron affinities of radicals (isolated molecules, 298.15 K, from a machine-learned potential, ±0.02 eV)

radical: anion | electron affinity (eV)
- N#CC1CN([NH])CCO1: N#CC1CN([NH-])CCO1 | 0.863
- N#C[C]1CN(N)CCO1: N#C[C-]1CN(N)CCO1 | 1.467
- N#C[C]1CN(c2ccccc2)CCO1: N#C[C-]1CN(c2ccccc2)CCO1 | 1.570
- N#C[C]1CN(Cl)CCO1: N#C[C-]1CN(Cl)CCO1 | 1.581
- N#C[C]1CN(CO)CCO1: N#C[C-]1CN(CO)CCO1 | 1.592
- N#C[C]1CN(C(F)(F)F)CCO1: N#C[C-]1CN(C(F)(F)F)CCO1 | 1.652
- N#C[C]1CN(C(N)=O)CCO1: N#C[C-]1CN(C(N)=O)CCO1 | 1.814
- N#CC1CN(C[O])CCO1: N#CC1CN(C[O-])CCO1 | 2.685
- N#CC1CN(C([NH])=O)CCO1: N#CC1CN(C([NH-])=O)CCO1 | 3.192